# Conformers, computed (gas phase, atoms numbered as in the SMILES, hydrogens last, ±0.004 eV)

## COCC(=O)/N=C/CCO

| conformer | shape | ΔE (eV) |
| --- | --- | --- |
| 1 | C1-O2-C3-C4 -76°; O2-C3-C4-O5 5°; C3-C4-N6-C7 141°; N6-C7-C8-C9 -6°; C7-C8-C9-O10 64°; hydrogen bond O10-H···N6 2.18 Å | 0.000 |
| 2 | C1-O2-C3-C4 -76°; O2-C3-C4-O5 6°; C3-C4-N6-C7 143°; N6-C7-C8-C9 8°; C7-C8-C9-O10 -64°; hydrogen bond O10-H···N6 2.17 Å | 0.004 |
| 3 | C1-O2-C3-C4 -178°; O2-C3-C4-O5 -159°; C3-C4-N6-C7 -125°; N6-C7-C8-C9 -9°; C7-C8-C9-O10 -62°; hydrogen bond O10-H···N6 2.24 Å | 0.010 |
| 4 | C1-O2-C3-C4 178°; O2-C3-C4-O5 150°; C3-C4-N6-C7 125°; N6-C7-C8-C9 6°; C7-C8-C9-O10 -64°; hydrogen bond O10-H···N6 2.20 Å | 0.050 |
| 5 | C1-O2-C3-C4 -76°; O2-C3-C4-O5 8°; C3-C4-N6-C7 139°; N6-C7-C8-C9 -1°; C7-C8-C9-O10 -180° | 0.101 |

## COCC(=O)/N=C\CCO

| conformer | shape | ΔE (eV) |
| --- | --- | --- |
| 1 | C1-O2-C3-C4 85°; O2-C3-C4-O5 176°; C3-C4-N6-C7 103°; N6-C7-C8-C9 -97°; C7-C8-C9-O10 73°; hydrogen bond O10-H···O2 1.93 Å | 0.000 |
| 2 | C1-O2-C3-C4 -89°; O2-C3-C4-O5 -161°; C3-C4-N6-C7 -90°; N6-C7-C8-C9 126°; C7-C8-C9-O10 -52°; hydrogen bond O10-H···O2 1.93 Å | 0.020 |
| 3 | C1-O2-C3-C4 180°; O2-C3-C4-O5 169°; C3-C4-N6-C7 108°; N6-C7-C8-C9 -98°; C7-C8-C9-O10 73°; hydrogen bond O10-H···O2 1.89 Å | 0.021 |
| 4 | C1-O2-C3-C4 75°; O2-C3-C4-O5 -84°; C3-C4-N6-C7 -95°; N6-C7-C8-C9 112°; C7-C8-C9-O10 -55°; hydrogen bond O10-H···O2 1.92 Å | 0.047 |
| 5 | C1-O2-C3-C4 -74°; O2-C3-C4-O5 -4°; C3-C4-N6-C7 -124°; N6-C7-C8-C9 -104°; C7-C8-C9-O10 51°; hydrogen bond O10-H···O5 1.95 Å | 0.059 |

## CC[SiH2]CCc1ccccc1

| conformer | shape | ΔE (eV) |
| --- | --- | --- |
| 1 | C1-C2-Si3-C4 57°; C2-Si3-C4-C5 79°; Si3-C4-C5-C6 -56°; C4-C5-C6-C7 -67° | 0.000 |
| 2 | C1-C2-Si3-C4 -175°; C2-Si3-C4-C5 -81°; Si3-C4-C5-C6 56°; C4-C5-C6-C7 -108° | 0.016 |
| 3 | C1-C2-Si3-C4 -57°; C2-Si3-C4-C5 -55°; Si3-C4-C5-C6 -177°; C4-C5-C6-C7 100° | 0.039 |
| 4 | C1-C2-Si3-C4 61°; C2-Si3-C4-C5 178°; Si3-C4-C5-C6 -179°; C4-C5-C6-C7 -89° | 0.047 |
| 5 | C1-C2-Si3-C4 -177°; C2-Si3-C4-C5 -62°; Si3-C4-C5-C6 179°; C4-C5-C6-C7 -90° | 0.050 |

## CCOc1nnc(CC)c2nnc3c(c12)[C@H](C)CS3

| conformer | shape | ΔE (eV) |
| --- | --- | --- |
| 1 | C1-C2-O3-C4 -179°; C2-O3-C4-N5 0°; N6-C7-C8-C9 -102° | 0.000 |
| 2 | C1-C2-O3-C4 -180°; C2-O3-C4-N5 0°; N6-C7-C8-C9 -2° | 0.021 |
| 3 | C1-C2-O3-C4 -81°; C2-O3-C4-N5 -1°; N6-C7-C8-C9 -101° | 0.021 |
| 4 | C1-C2-O3-C4 -81°; C2-O3-C4-N5 -1°; N6-C7-C8-C9 101° | 0.022 |
| 5 | C1-C2-O3-C4 -81°; C2-O3-C4-N5 -2°; N6-C7-C8-C9 1° | 0.042 |